A distorted molecule: calculated positions (Å) and forces (kcal/mol/Å, ±0.2); atoms in the order of the SMILES, hydrogens last

CC(=O)OC[C@H](C(=O)O)[C@@H]1CO1

Energy above the relaxed shape: 85.4 kcal/mol

Positions:
C1 -3.069 0.691 -0.557
C2 -1.643 1.215 -0.383
O3 -1.151 2.147 -1.031
O4 -1.060 0.614 0.649
C5 0.465 0.975 0.693
C6 1.191 0.035 0.076
C7 0.854 0.031 -1.359
O8 0.166 -0.824 -1.924
O9 1.582 0.803 -2.156
C10 1.042 -1.349 0.605
C11 1.938 -1.713 1.808
O12 2.092 -2.283 0.545
H13 -3.173 -0.365 -0.954
H14 -3.468 0.621 0.693
H15 -3.796 1.166 -0.971
H16 0.495 1.109 1.814
H17 0.540 1.877 0.250
H18 2.289 0.314 0.048
H19 1.233 0.880 -3.045
H20 0.101 -1.915 0.366
H21 2.581 -1.037 2.101
H22 1.426 -2.598 2.535

Forces:
C1 65.8 -110.6 151.6
C2 -29.6 40.3 -35.1
O3 -15.6 -41.8 20.3
O4 50.5 5.9 -17.8
C5 -140.7 60.0 156.1
C6 113.9 -101.3 -73.6
C7 -16.7 -76.3 -105.4
O8 -2.7 26.6 39.6
O9 26.7 46.6 27.1
C10 -11.8 -46.4 41.3
C11 -166.9 -139.8 -10.8
O12 41.9 9.4 -36.0
H13 18.6 24.2 15.6
H14 24.9 -2.1 -83.1
H15 -83.4 91.7 -68.8
H16 18.2 -10.1 -28.2
H17 4.3 70.7 -29.1
H18 -22.4 -4.1 10.5
H19 -9.5 -12.4 -0.1
H20 15.6 28.9 17.6
H21 78.3 70.5 40.8
H22 40.5 70.3 -32.5